Conformers of Cc1cc(CN)nc(CC(=O)c2ccc(C(F)(F)F)o2)n1, calculated (gas phase, atoms numbered as in the SMILES, hydrogens last, from a machine-learned potential, ±0.1 kcal/mol):

conformer: shape, energy above the lowest (kcal/mol)
- 1: C3-C4-C5-N6 139°; C4-C5-N6-H28 -64°; N7-C8-C9-C10 -28°; C8-C9-C10-O11 122°; C9-C10-C12-C13 177°, 0.00
- 2: C3-C4-C5-N6 -14°; C4-C5-N6-H28 -75°; N7-C8-C9-C10 -27°; C8-C9-C10-O11 125°; C9-C10-C12-C13 178°, 0.02
- 3: C3-C4-C5-N6 131°; C4-C5-N6-H28 53°; N7-C8-C9-C10 84°; C8-C9-C10-O11 1°; C9-C10-C12-C13 -180°, 0.62
- 4: C3-C4-C5-N6 -135°; C4-C5-N6-H28 -52°; N7-C8-C9-C10 91°; C8-C9-C10-O11 -1°; C9-C10-C12-C13 -180°, 0.81
- 5: C3-C4-C5-N6 119°; C4-C5-N6-H28 55°; N7-C8-C9-C10 142°; C8-C9-C10-O11 128°; C9-C10-C12-C13 179°, 1.38